# Bonds broken and formed, computed (gas phase, 298.15 K, bond dissociation enthalpies in kJ/mol, machine-learned potential, ±2 kJ/mol)

COc1cccnc1S + O -> Oc1cccnc1S + CO
Broken: C-O in COc1cccnc1S 427.4, O-H in O 496.4
Formed: C-O in Oc1cccnc1S 468.1, O-H in CO 438.1
ΔH = 923.8 - 906.2 = 17.6 kJ/mol